Computed geometry (gas phase, Å, at the energy minimum)

CN(CC#N)[N+](=O)[O-], C3H5N3O2

Rotational constants (GHz): 3.280, 1.699, 1.425

13
CN(CC#N)[N+](=O)[O-] C3H5N3O2
C 1.2441 0.4209 -0.6479
N 0.4128 0.0171 0.4806
C -0.8911 0.6458 0.5849
C -1.7621 0.3390 -0.5636
N -2.4002 0.0952 -1.4956
N 0.3796 -1.3683 0.6881
O 1.3190 -2.0025 0.2513
O -0.5582 -1.8076 1.3285
H 2.2581 0.0776 -0.4899
H 1.2300 1.5069 -0.6730
H 0.8646 0.0265 -1.5919
H -1.3728 0.3301 1.5030
H -0.7238 1.7193 0.6255

O=C(Nc1ccc2ccccc2c1)[C@@]1(B(O)O)CC[C@@H]2NCC[C@H]21, C18H21BN2O3

Rotational constants (GHz): 0.478, 0.120, 0.116

45
O=C(Nc1ccc2ccccc2c1)[C@@]1(B(O)O)CC[C@@H]2NCC[C@H]21 C18H21BN2O3
O -2.1048 0.5411 0.9295
C -0.9103 0.4257 1.1303
N 0.0438 0.7384 0.1974
C -0.1208 1.1356 -1.1384
C -1.3936 1.3320 -1.7330
C -1.4723 1.7143 -3.0469
C -0.3171 1.9265 -3.8355
C -0.3888 2.3257 -5.1923
C 0.7530 2.5262 -5.9240
C 2.0202 2.3347 -5.3270
C 2.1187 1.9467 -4.0163
C 0.9534 1.7324 -3.2363
C 1.0214 1.3335 -1.8840
C -0.3285 -0.1227 2.4443
B 0.9113 0.7310 2.9331
O 0.7821 1.5535 4.0091
O 2.0931 0.5807 2.2424
C -1.4579 -0.2501 3.5228
C -1.7565 -1.7608 3.7159
C -1.2304 -2.3507 2.4244
N -0.8014 -3.7380 2.3214
C 0.2646 -3.7591 1.2781
C 0.6343 -2.2793 0.9965
C 0.0727 -1.6081 2.2385
H 0.9986 0.5843 0.4815
H -2.2793 1.1780 -1.1416
H -2.4447 1.8621 -3.4989
H -1.3628 2.4702 -5.6416
H 0.6894 2.8313 -6.9587
H 2.9154 2.4971 -5.9107
H 3.0889 1.7997 -3.5592
H 1.9946 1.1822 -1.4307
H 1.5693 2.0396 4.2588
H 2.8244 1.1180 2.5506
H -1.1597 0.2179 4.4571
H -2.3402 0.2685 3.1558
H -1.1902 -2.1761 4.5515
H -2.8146 -1.9439 3.8942
H -1.9084 -2.0578 1.6087
H -1.5616 -4.3501 2.0638
H 1.1264 -4.3069 1.6596
H -0.0660 -4.2577 0.3656
H 0.1225 -1.9232 0.1015
H 1.7056 -2.1452 0.8565
H 0.7062 -1.8972 3.0862

Cc1cncc2nn(B(O)O)c(S[C@@H](O)S(C)(=O)=O)c12, C9H12BN3O5S2

Rotational constants (GHz): 0.453, 0.215, 0.159

32
Cc1cncc2nn(B(O)O)c(S[C@@H](O)S(C)(=O)=O)c12 C9H12BN3O5S2
C 1.5171 -2.1779 1.6710
C 1.6886 -2.1871 0.1841
C 2.1620 -3.2910 -0.4766
N 2.3642 -3.4073 -1.8312
C 2.0958 -2.3850 -2.5962
C 1.6003 -1.1771 -2.0407
N 1.2931 -0.0431 -2.6803
N 0.8677 0.8051 -1.7220
B 0.5038 2.1863 -2.2257
O 0.7746 2.4143 -3.5231
O -0.0557 3.1457 -1.4845
C 0.9024 0.2286 -0.4763
S 0.4962 1.0824 0.9866
C -1.2617 0.6127 1.1714
O -1.5218 -0.4136 2.0670
S -2.1017 2.1188 1.7249
C -3.8066 1.6747 1.7112
O -1.8875 3.1420 0.7428
O -1.6799 2.3062 3.0840
C 1.3848 -1.0715 -0.6460
H 1.8404 -3.1283 2.0907
H 2.1023 -1.3804 2.1283
H 0.4746 -2.0131 1.9421
H 2.4140 -4.1775 0.0906
H 2.2606 -2.4797 -3.6623
H 1.1523 1.6243 -3.9266
H -0.3229 2.9642 -0.5777
H -1.6508 0.3307 0.1948
H -1.2082 -0.1311 2.9359
H -4.3345 2.5390 2.1086
H -4.1127 1.4810 0.6872
H -3.9509 0.8075 2.3480

C(=N/c1ccccc1)/c1ncn[nH]1, C9H8N4

Rotational constants (GHz): 1.675, 0.573, 0.502

21
C(=N/c1ccccc1)/c1ncn[nH]1 C9H8N4
C 0.3763 2.1550 -0.5628
N -0.1899 1.4552 -1.4639
C -0.4736 0.0936 -1.2254
C -1.7093 -0.2792 -0.6964
C -1.9934 -1.6236 -0.4853
C -1.0578 -2.6015 -0.8076
C 0.1662 -2.2261 -1.3521
C 0.4605 -0.8846 -1.5674
C 0.8142 1.7615 0.7796
N 1.3973 2.6166 1.6098
C 1.6284 1.8617 2.7087
N 1.2297 0.6018 2.6169
N 0.7131 0.5565 1.3774
H 0.5805 3.1980 -0.7794
H -2.4315 0.4862 -0.4500
H -2.9489 -1.9052 -0.0661
H -1.2837 -3.6452 -0.6452
H 0.8971 -2.9786 -1.6120
H 1.4079 -0.5853 -1.9931
H 2.0984 2.2389 3.5991
H 0.3185 -0.2956 1.0152

C[P@@](CCCO)[C@@H]1C[C@H]2CCS[C@@H]2N1, C10H20NOPS

Rotational constants (GHz): 0.963, 0.253, 0.225

34
C[P@@](CCCO)[C@@H]1C[C@H]2CCS[C@@H]2N1 C10H20NOPS
C 0.6851 1.8176 -1.5086
P 1.0004 0.0151 -1.6470
C 2.4307 -0.0952 -0.4903
C 2.8659 -1.5290 -0.2079
C 4.1086 -1.5791 0.6625
O 4.4972 -2.9039 0.9899
C -0.3442 -0.6344 -0.5401
C -1.7639 -0.3510 -1.1257
C -2.3274 0.6450 -0.1248
C -3.7921 0.8723 0.1721
C -3.7914 1.7195 1.4609
S -2.2622 1.3149 2.4200
C -1.7434 0.1152 1.1631
N -0.3424 -0.0288 0.8251
H -0.1939 2.0942 -2.0902
H 0.5453 2.1102 -0.4678
H 1.5392 2.3504 -1.9263
H 3.2516 0.4543 -0.9592
H 2.1796 0.4256 0.4380
H 2.0719 -2.0843 0.2971
H 3.0626 -2.0487 -1.1504
H 3.9183 -1.0850 1.6145
H 4.9276 -1.0433 0.1718
H 4.7034 -3.3629 0.1737
H -0.1919 -1.7163 -0.4851
H -2.3588 -1.2653 -1.1370
H -1.7204 0.0316 -2.1450
H -1.8539 1.6164 -0.2920
H -4.3200 1.3959 -0.6241
H -4.2944 -0.0815 0.3431
H -4.6628 1.5287 2.0812
H -3.7581 2.7814 1.2263
H -2.2102 -0.8488 1.4062
H 0.1439 -0.6307 1.4758

C[P@@](CCCO)[C@H]1C[C@@H]2CCS[C@@H]2N1, C10H20NOPS

Rotational constants (GHz): 0.829, 0.382, 0.299

34
C[P@@](CCCO)[C@H]1C[C@@H]2CCS[C@@H]2N1 C10H20NOPS
C 0.8629 -0.1720 2.8781
P -0.1243 -1.0766 1.6171
C -1.7918 -0.3597 1.9936
C -2.9774 -1.2537 1.6374
C -3.0815 -1.5811 0.1557
O -3.1385 -0.4253 -0.6533
C 0.3823 -0.0604 0.1568
C 1.8879 -0.1160 -0.1519
C 1.9969 0.0822 -1.6815
C 2.6322 1.4033 -2.0963
C 1.5927 2.4856 -1.8424
S 0.0419 1.7976 -2.4820
C 0.5183 0.0653 -2.1572
N -0.2799 -0.5150 -1.0750
H 0.5943 -0.5417 3.8667
H 0.6788 0.9032 2.8424
H 1.9248 -0.3588 2.7266
H -1.8015 -0.1632 3.0682
H -1.8907 0.6051 1.4911
H -3.8961 -0.7512 1.9470
H -2.9156 -2.1927 2.1941
H -2.2377 -2.2155 -0.1394
H -3.9907 -2.1567 -0.0221
H -2.2264 -0.2371 -0.9278
H 0.0747 0.9778 0.3195
H 2.2870 -1.0929 0.1301
H 2.4476 0.6412 0.3975
H 2.5314 -0.7541 -2.1311
H 2.8696 1.3808 -3.1603
H 3.5548 1.5943 -1.5460
H 1.8077 3.4086 -2.3753
H 1.4972 2.7098 -0.7796
H 0.3559 -0.5030 -3.0698
H -0.1869 -1.5275 -1.1307